Conformers, computed (isolated molecules, atoms numbered as in the SMILES, hydrogens last, ±0.4 kJ/mol)

COC(=O)C[C@H](C)F:

conformer	shape	relative energy (kJ/mol)
1	C1-O2-C3-O4 -1°; O2-C3-C5-C6 172°; C3-C5-C6-C7 -72°	0.00
2	C1-O2-C3-O4 0°; O2-C3-C5-C6 -139°; C3-C5-C6-C7 -174°	0.86
3	C1-O2-C3-O4 2°; O2-C3-C5-C6 52°; C3-C5-C6-C7 176°	3.06
4	C1-O2-C3-O4 0°; O2-C3-C5-C6 -60°; C3-C5-C6-C7 -62°	3.33
5	C1-O2-C3-O4 -1°; O2-C3-C5-C6 -85°; C3-C5-C6-C7 57°	10.05

Fc1cccc(F)c1/C=C(/OCc1ccnnc1)c1cnsc1:

conformer	shape	relative energy (kJ/mol)
1	C6-C8-C9-C10 -52°; C9-C10-O11-C12 -4°; C10-O11-C12-C13 -176°; O11-C12-C13-C14 -6°; C9-C10-C19-C20 -35°	0.00
2	C6-C8-C9-C10 -53°; C9-C10-O11-C12 -4°; C10-O11-C12-C13 -176°; O11-C12-C13-C14 -3°; C9-C10-C19-C20 143°	0.33
3	C6-C8-C9-C10 -54°; C9-C10-O11-C12 -2°; C10-O11-C12-C13 -72°; O11-C12-C13-C14 -17°; C9-C10-C19-C20 -32°	0.38
4	C6-C8-C9-C10 -131°; C9-C10-O11-C12 2°; C10-O11-C12-C13 70°; O11-C12-C13-C14 -153°; C9-C10-C19-C20 -144°	3.85
5	C6-C8-C9-C10 -48°; C9-C10-O11-C12 134°; C10-O11-C12-C13 -58°; O11-C12-C13-C14 -41°; C9-C10-C19-C20 128°	4.98